## Computed conformers of C=CC/C=C(\c1ccc(Cl)cc1)C1CC1 (isolated molecules, atoms numbered as in the SMILES, hydrogens last, ±0.1 kcal/mol)

conformer: shape, ΔE (kcal/mol)
- 1: C1-C2-C3-C4 10°; C2-C3-C4-C5 -109°; C4-C5-C6-C7 -136°; C4-C5-C13-C14 86°, 0.00
- 2: C1-C2-C3-C4 -125°; C2-C3-C4-C5 112°; C4-C5-C6-C7 -60°; C4-C5-C13-C14 97°, 1.24
- 3: C1-C2-C3-C4 115°; C2-C3-C4-C5 112°; C4-C5-C6-C7 -63°; C4-C5-C13-C14 25°, 1.40
- 4: C1-C2-C3-C4 116°; C2-C3-C4-C5 110°; C4-C5-C6-C7 -108°; C4-C5-C13-C14 -24°, 1.74